# Calculated bond strengths (gas phase, 298.15 K, ±0.5 kcal/mol)

## BrC(CC1CO1)c1ccco1

| bond | radicals formed | bond dissociation enthalpy (kcal/mol) |
| --- | --- | --- |
| C-Br | [Br] + [CH](CC1CO1)c1ccco1 | 55.6 |
| C-C | Br[CH]c1ccco1 + [CH2]C1CO1 | 74.7 |
| C-H | Br[C](CC1CO1)c1ccco1 + [H] | 85.3 |
| C-C | [CH2]C(Br)c1ccco1 + [CH]1CO1 | 94.6 |
| C-H | BrC([CH]C1CO1)c1ccco1 + [H] | 96.2 |
| C-H | BrC(C[C]1CO1)c1ccco1 + [H] | 103.3 |
| C-H | BrC(CC1[CH]O1)c1ccco1 + [H] | 104.0 |
| C-C | Br[CH]CC1CO1 + [c]1ccco1 | 110.9 |
| C-H | BrC(CC1CO1)c1cc[c]o1 + [H] | 120.0 |
| C-H | BrC(CC1CO1)c1c[c]co1 + [H] | 120.1 |
| C-H | BrC(CC1CO1)c1[c]cco1 + [H] | 120.4 |

## N#CCSCC(F)(F)F

| bond | radicals formed | bond dissociation enthalpy (kcal/mol) |
| --- | --- | --- |
| C-S | [CH2]C#N + FC(F)(F)C[S] | 65.3 |
| C-S | N#CC[S] + [CH2]C(F)(F)F | 76.5 |
| C-H | N#C[CH]SCC(F)(F)F + [H] | 87.0 |
| C-C | [CH2]SCC#N + F[C](F)F | 92.5 |
| C-H | N#CCS[CH]C(F)(F)F + [H] | 97.1 |
| C-C | [C]#N + [CH2]SCC(F)(F)F | 111.7 |
| C-F | N#CCSC[C](F)F + [F] | 125.7 |

## O=P(O)(O)OC=Cc1ccco1

| bond | radicals formed | bond dissociation enthalpy (kcal/mol) |
| --- | --- | --- |
| O-P | O=[P](O)O + [O]C=Cc1ccco1 | 77.3 |
| O-H | [O]P(=O)(O)OC=Cc1ccco1 + [H] | 97.1 |
| C-O | [O]P(=O)(O)O + [CH]=Cc1ccco1 | 106.0 |
| C-H | O=P(O)(O)OC=[C]c1ccco1 + [H] | 108.4 |
| C-H | O=P(O)(O)O[C]=Cc1ccco1 + [H] | 111.4 |
| C-H | O=P(O)(O)OC=Cc1c[c]co1 + [H] | 119.9 |
| C-H | O=P(O)(O)OC=Cc1cc[c]o1 + [H] | 119.9 |
| C-H | O=P(O)(O)OC=Cc1[c]cco1 + [H] | 120.5 |
| O-P | O=[P](O)OC=Cc1ccco1 + [OH] | 124.0 |
| C-C | [CH]=COP(=O)(O)O + [c]1ccco1 | 129.5 |

## CS(=O)(=O)CC(=O)Nc1cccc(C(F)(F)F)c1

| bond | radicals formed | bond dissociation enthalpy (kcal/mol) |
| --- | --- | --- |
| C-S | C[S](=O)=O + [CH2]C(=O)Nc1cccc(C(F)(F)F)c1 | 68.6 |
| C-S | [CH3] + O=C(C[S](=O)=O)Nc1cccc(C(F)(F)F)c1 | 74.8 |
| C-N | CS(=O)(=O)C[C]=O + [NH]c1cccc(C(F)(F)F)c1 | 89.3 |
| C-C | [CH2]S(C)(=O)=O + O=[C]Nc1cccc(C(F)(F)F)c1 | 91.4 |
| N-H | CS(=O)(=O)CC(=O)[N]c1cccc(C(F)(F)F)c1 + [H] | 98.8 |
| C-H | CS(=O)(=O)[CH]C(=O)Nc1cccc(C(F)(F)F)c1 + [H] | 99.5 |
| C-H | [CH2]S(=O)(=O)CC(=O)Nc1cccc(C(F)(F)F)c1 + [H] | 105.0 |
| C-C | CS(=O)(=O)CC(=O)Nc1c[c]ccc1 + F[C](F)F | 110.1 |
| C-N | CS(=O)(=O)CC([NH])=O + FC(F)(F)c1c[c]ccc1 | 113.4 |
| C-H | CS(=O)(=O)CC(=O)Nc1c[c]cc(C(F)(F)F)c1 + [H] | 113.4 |
| C-H | CS(=O)(=O)CC(=O)Nc1[c]ccc(C(F)(F)F)c1 + [H] | 113.7 |
| C-H | CS(=O)(=O)CC(=O)Nc1[c]c(C(F)(F)F)ccc1 + [H] | 114.6 |
| C-H | CS(=O)(=O)CC(=O)Nc1cc[c]c(C(F)(F)F)c1 + [H] | 115.0 |
| C-F | CS(=O)(=O)CC(=O)Nc1cccc([C](F)F)c1 + [F] | 119.1 |

## CC(=O)N1CCC(C)CC1

| bond | radicals formed | bond dissociation enthalpy (kcal/mol) |
| --- | --- | --- |
| C-C | [CH3] + CC1CCN([C]=O)CC1 | 85.7 |
| C-C | CC(=O)N1CC[CH]CC1 + [CH3] | 89.4 |
| C-N | C[C]=O + CC1CC[N]CC1 | 91.5 |
| C-H | CC(=O)N1[CH]CC(C)CC1 + [H] | 92.2 |
| C-H | C[C]1CCN(C(C)=O)CC1 + [H] | 97.3 |
| C-H | [CH2]C(=O)N1CCC(C)CC1 + [H] | 99.1 |
| C-H | CC(=O)N1C[CH]C(C)CC1 + [H] | 100.7 |
| C-H | [CH2]C1CCN(C(C)=O)CC1 + [H] | 101.9 |

## CC(c1ncc2ccccc2n1)C1CCCCSCC1

| bond | radicals formed | bond dissociation enthalpy (kcal/mol) |
| --- | --- | --- |
| C-C | C[CH]c1ncc2ccccc2n1 + [CH]1CCCCSCC1 | 71.3 |
| C-C | [CH3] + [CH](c1ncc2ccccc2n1)C1CCCCSCC1 | 77.3 |
| C-H | C[C](c1ncc2ccccc2n1)C1CCCCSCC1 + [H] | 86.1 |
| C-H | CC(c1ncc2ccccc2n1)C1C[CH]SCCCC1 + [H] | 91.2 |
| C-H | CC([C]1CCCCSCC1)c1ncc2ccccc2n1 + [H] | 91.5 |
| C-H | CC(c1ncc2ccccc2n1)C1CCC[CH]SCC1 + [H] | 93.2 |
| C-H | CC(c1ncc2ccccc2n1)C1[CH]CSCCCC1 + [H] | 94.2 |
| C-H | CC(c1ncc2ccccc2n1)C1[CH]CCCSCC1 + [H] | 95.0 |
| C-H | CC(c1ncc2ccccc2n1)C1CC[CH]CSCC1 + [H] | 96.1 |
| C-H | CC(c1ncc2ccccc2n1)C1C[CH]CCSCC1 + [H] | 96.8 |
| C-H | [CH2]C(c1ncc2ccccc2n1)C1CCCCSCC1 + [H] | 101.4 |
| C-C | C[CH]C1CCCCSCC1 + [c]1ncc2ccccc2n1 | 101.6 |
| C-H | CC(c1n[c]c2ccccc2n1)C1CCCCSCC1 + [H] | 104.7 |
| C-H | CC(c1ncc2cc[c]cc2n1)C1CCCCSCC1 + [H] | 112.7 |
| C-H | CC(c1ncc2[c]cccc2n1)C1CCCCSCC1 + [H] | 113.1 |
| C-H | CC(c1ncc2c[c]ccc2n1)C1CCCCSCC1 + [H] | 113.3 |
| C-H | CC(c1ncc2ccc[c]c2n1)C1CCCCSCC1 + [H] | 115.1 |